## Enthalpies of isomers (calculated, gas phase, 298.15 K, ±0.9 kJ/mol)

### C8H9F3O3

isomer,enthalpy above the lowest of these (kJ/mol)
C=C(C)[C@H]1COC(=O)[C@@H]1OC(F)(F)F,0.2
C=C(C)[C@H]1COC(=O)[C@H]1OC(F)(F)F,0.0

### C8H12O3

isomer,enthalpy above the lowest of these (kJ/mol)
C=C[C@H](OC)O/C=C\C(C)=O,5.4
C=C[C@H](OC)O/C=C/C(C)=O,0.0

### C9H10O2

isomer,enthalpy above the lowest of these (kJ/mol)
C#C/C(=C\C(=O)OC)C1CC1,13.7
C#C/C(=C/C(=O)OC)C1CC1,0.0